## Deprotonation enthalpies (computed, isolated molecules, 298.15 K, ±0.02 eV)

### C#Cc1ccc(N)cn1

| ion formed | atom | deprotonation enthalpy (eV) |
| --- | --- | --- |
| C#Cc1ccc([NH-])cn1 | N | 15.320 |
| [C-]#Cc1ccc(N)cn1 | C | 16.164 |

### CN(C)CNC(=O)NCCN

| ion formed | atom | deprotonation enthalpy (eV) |
| --- | --- | --- |
| CN(C)CNC(=O)[N-]CCN | N | 15.524 |
| CN(C)C[N-]C(=O)NCCN | N | 15.540 |

### O=C(NCS)c1cccc(S)c1

| ion formed | atom | deprotonation enthalpy (eV) |
| --- | --- | --- |
| O=C(NCS)c1cccc([S-])c1 | S | 14.362 |
| O=C(NC[S-])c1cccc(S)c1 | S | 14.767 |
| O=C([N-]CS)c1cccc(S)c1 | N | 14.828 |

### O=[N+]([O-])c1ncc(S)cn1

| ion formed | atom | deprotonation enthalpy (eV) |
| --- | --- | --- |
| O=[N+]([O-])c1ncc([S-])cn1 | S | 13.593 |

### CC(=O)C1CC(C2CC2)CO1

| ion formed | atom | deprotonation enthalpy (eV) |
| --- | --- | --- |
| [CH2-]C(=O)C1CC(C2CC2)CO1 | C | 15.756 |
| CC(=O)[C-]1CC(C2CC2)CO1 | C | 15.955 |

### CC(=O)CC1CCC=C1c1ccc(Cl)cc1

| ion formed | atom | deprotonation enthalpy (eV) |
| --- | --- | --- |
| CC(=O)[CH-]C1CCC=C1c1ccc(Cl)cc1 | C | 15.375 |
| [CH2-]C(=O)CC1CCC=C1c1ccc(Cl)cc1 | C | 15.623 |

### CC(=O)Oc1nc(C2CC2)co1

| ion formed | atom | deprotonation enthalpy (eV) |
| --- | --- | --- |
| [CH2-]C(=O)Oc1nc(C2CC2)co1 | C | 15.523 |